Calculated bond dissociation enthalpy by substituent (gas phase, 298.15 K, ±2 kJ/mol):

substituent     molecule                          product                                   bond dissociation enthalpy (kJ/mol)
isopropenyl     C=C(C)c1ncccc1[N+](=O)[O-]        C=C(C)c1nc[c]cc1[N+](=O)[O-] + [H]        478
methylsulfonyl  CS(=O)(=O)c1ncccc1[N+](=O)[O-]    CS(=O)(=O)c1nc[c]cc1[N+](=O)[O-] + [H]    479
bromo           O=[N+]([O-])c1cccnc1Br            O=[N+]([O-])c1c[c]cnc1Br + [H]            480
nitro           O=[N+]([O-])c1cccnc1[N+](=O)[O-]  O=[N+]([O-])c1c[c]cnc1[N+](=O)[O-] + [H]  482
methylperoxy    COOc1ncccc1[N+](=O)[O-]           COOc1nc[c]cc1[N+](=O)[O-] + [H]           483